Tautomers, calculated (isolated molecules, 298.15 K, ±0.4 kcal/mol)

tautomer A,tautomer B,ΔH (A to B) (kcal/mol),ΔG (A to B) (kcal/mol),B at equilibrium (%)
C#CCC(C)(C)C(C)=O,C#CCC(C)(C)C(=C)O,11.4,12.2,<1
C=CC(C)(C)CC(=O)O,C=CC(C)(C)C=C(O)O,23.5,23.6,<1
C=CC(C)(C)CC(=O)OC,C=CC(C)(C)C=C(O)OC,26.3,26.5,<1
C=CC(C)(C)CC(C)=O,C=CC(C)(C)C=C(C)O,8.7,9.1,<1
C=CC(C)(C)CC(C)=O,C=CC(C)(C)CC(=C)O,10.7,11.5,<1
C=CC(C)(C)CC(N)=O,C=CC(C)(C)C=C(N)O,22.4,22.5,<1
C=CC(C)(C)CC(N)=O,C=CC(C)(C)CC(=N)O,11.9,11.9,<1
C=CC(C)(C)CC=O,C=CC(C)(C)C=CO,7.2,8.0,<1